Enthalpies of isomers of C14H14N4OS (computed, isolated molecules, 298.15 K, machine-learned potential, ±4 kJ/mol)

{"isomer": "C[C@H]1CSc2[nH]c(COc3cncc4nc[nH]c34)cc21", "delta_h_relative_to_the_lowest_isomer_listed_kj_per_mol": 0.0}
{"isomer": "O=C(c1ccc2c(n1)CCCC2)[C@H]1CSc2n[nH]nc21", "delta_h_relative_to_the_lowest_isomer_listed_kj_per_mol": 22.7}
{"isomer": "CCOc1ccc2c(CNc3cccnn3)snc2c1", "delta_h_relative_to_the_lowest_isomer_listed_kj_per_mol": 84.6}
{"isomer": "CCOc1ccccc1[C@H](C)c1cnnc2nsnc12", "delta_h_relative_to_the_lowest_isomer_listed_kj_per_mol": 96.1}